Bonds broken and formed, computed (isolated molecules, 298.15 K, bond dissociation enthalpies in kcal/mol, machine-learned potential, ±0.5 kcal/mol):

CSCC(=O)N(C)CO + OO (hydrogen peroxide) -> CSCO + CN(CO)C(=O)O: ΔH -66.7 kcal/mol
  broken: C-C in CSCC(=O)N(C)CO 80.5, O-O in OO (hydrogen peroxide) 50.1
  formed: C-O in CSCO 88.1, C-O in CN(CO)C(=O)O 109.2

SC1CCCCS1 + F (hydrogen fluoride) -> FC1CCCCS1 + S (hydrogen sulfide): ΔH 5.5 kcal/mol
  broken: C-S in SC1CCCCS1 68.0, F-H in F (hydrogen fluoride) 136.3
  formed: C-F in FC1CCCCS1 107.9, S-H in S (hydrogen sulfide) 90.9

Cc1nc(CN)c(N)o1 + Cl (hydrogen chloride) -> NCc1nc(CCl)oc1N + [H][H] (hydrogen): ΔH 18.8 kcal/mol
  broken: C-H in Cc1nc(CN)c(N)o1 86.6, Cl-H in Cl (hydrogen chloride) 103.0
  formed: C-Cl in NCc1nc(CCl)oc1N 66.7, H-H in [H][H] (hydrogen) 104.1